# Computed conformers (gas phase, atoms numbered as in the SMILES, hydrogens last, ±0.1 kcal/mol)

## C=C[C@H](S)N/C=C\N(C)C

conformer: shape, ΔE (kcal/mol)
1: C1-C2-C3-S4 134°; C2-C3-S4-H15 169°; C2-C3-N5-C6 -174°; C3-N5-C6-C7 45°; C6-C7-N8-C9 63°, 0.00
2: C1-C2-C3-S4 140°; C2-C3-S4-H15 -57°; C2-C3-N5-C6 71°; C3-N5-C6-C7 151°; C6-C7-N8-C9 -150°, 0.23
3: C1-C2-C3-S4 -106°; C2-C3-S4-H15 -176°; C2-C3-N5-C6 -178°; C3-N5-C6-C7 44°; C6-C7-N8-C9 -168°, 0.94
4: C1-C2-C3-S4 -118°; C2-C3-S4-H15 37°; C2-C3-N5-C6 -70°; C3-N5-C6-C7 149°; C6-C7-N8-C9 -152°, 1.02
5: C1-C2-C3-S4 -129°; C2-C3-S4-H15 -178°; C2-C3-N5-C6 -60°; C3-N5-C6-C7 -47°; C6-C7-N8-C9 -64°, 1.91

## O=C(N[C@H]1CCCO1)[C@@H]1CC[C@H]2CCCN[C@H]21

1: O1-C2-N3-C4 12°; C2-N3-C4-C5 -61°; O1-C2-C9-C10 35°; C11 on C12 axial; C9 on C17 equatorial, 0.00
2: O1-C2-N3-C4 -10°; C2-N3-C4-C5 72°; O1-C2-C9-C10 36°; C11 on C12 equatorial; C9 on C17 axial, 0.43
3: O1-C2-N3-C4 -17°; C2-N3-C4-C5 150°; O1-C2-C9-C10 97°; C11 on C12 axial; C9 on C17 equatorial, 0.58
4: O1-C2-N3-C4 -1°; C2-N3-C4-C5 80°; O1-C2-C9-C10 34°; C11 on C12 axial; C9 on C17 equatorial, 1.00
5: O1-C2-N3-C4 -4°; C2-N3-C4-C5 88°; O1-C2-C9-C10 -18°; hydrogen bond N3-H···N16 2.17 Å, 1.51

## O=C(N[C@H]1CCCO1)[C@@H]1CC[C@@H]2CCCN[C@H]21

1: O1-C2-N3-C4 10°; C2-N3-C4-C5 -60°; O1-C2-C9-C10 -10°; C11 on C12 equatorial; C9 on C17 equatorial; hydrogen bond N3-H···N16 2.12 Å, 0.00
2: O1-C2-N3-C4 8°; C2-N3-C4-C5 -59°; O1-C2-C9-C10 -14°; C11 on C12 equatorial; C9 on C17 equatorial; hydrogen bond N3-H···N16 2.10 Å, 0.02
3: O1-C2-N3-C4 -9°; C2-N3-C4-C5 144°; O1-C2-C9-C10 -22°; C11 on C12 equatorial; C9 on C17 equatorial; hydrogen bond N3-H···N16 2.11 Å, 0.65
4: O1-C2-N3-C4 15°; C2-N3-C4-C5 -61°; O1-C2-C9-C10 32°; C11 on C12 equatorial; C9 on C17 equatorial, 1.19
5: O1-C2-N3-C4 1°; C2-N3-C4-C5 76°; O1-C2-C9-C10 -16°; C11 on C12 equatorial; C9 on C17 equatorial; hydrogen bond N3-H···N16 2.15 Å, 1.26